Distorted molecules: calculated positions (Å) and forces (eV/Å, ±0.009); atoms in the order of the SMILES, hydrogens last

**C(=C\c1cccs1)/OCc1ccccc1**

Energy above the relaxed shape: 5.527 eV

27
positions, forces
C -1.847 -0.555 -0.232 -6.190 -0.086 1.524
C -0.756 -0.851 -0.806 6.410 -1.450 -1.767
C -0.326 -2.298 -1.069 1.837 2.581 -1.114
C 0.986 -2.704 -1.528 -1.614 3.978 1.470
C 1.049 -4.098 -1.730 5.466 4.915 -0.634
C -0.103 -4.519 -1.456 -3.410 -7.537 -0.647
S -1.399 -3.618 -1.153 -1.465 1.881 1.192
O -2.474 0.674 -0.067 0.439 0.231 0.918
C -1.713 1.848 -0.391 7.893 -9.413 -2.971
C -0.414 2.024 0.482 0.792 0.930 1.445
C -0.520 1.752 1.862 1.370 0.313 -0.824
C 0.668 2.118 2.759 -8.405 -4.820 0.037
C 1.773 2.497 2.239 -3.001 0.757 -6.155
C 1.898 2.854 0.907 1.032 0.707 -2.187
C 0.889 2.637 0.042 -4.945 -0.839 -3.756
H -2.589 -1.426 0.007 1.185 1.952 -0.231
H 0.087 -0.082 -0.931 -1.459 -1.186 -0.170
H 1.720 -1.848 -1.600 -0.484 -1.523 -0.054
H 1.957 -4.551 -2.051 0.043 -0.824 -0.065
H -0.221 -5.544 -1.646 -0.960 -1.485 0.143
H -2.201 2.629 -0.439 -5.504 7.241 0.268
H -1.403 1.623 -1.560 -0.220 0.816 2.540
H -1.430 1.134 2.130 1.238 1.135 0.439
H 0.470 1.638 3.723 0.848 0.942 0.151
H 2.457 2.637 2.818 8.160 1.544 6.202
H 2.783 3.312 0.433 -0.192 -0.370 0.910
H 0.790 2.883 -1.168 1.135 -0.389 3.337

**[N-]=[N+]=N/C=C\CC1CC1**

Energy above the relaxed shape: 11.236 eV

18
positions, forces
N 3.834 2.236 2.318 42.431 8.414 14.657
N 2.944 2.117 2.025 -33.076 -6.536 -12.042
N 1.972 1.632 1.652 -8.710 -3.494 -4.349
C 2.070 0.998 0.079 19.919 8.756 11.777
C 1.060 0.726 -0.242 -25.808 -7.959 -14.127
C -0.311 0.377 0.202 -0.179 -1.505 -0.742
C -0.939 -0.949 -0.143 6.565 -5.334 3.160
C -2.305 -1.492 0.023 -0.993 4.429 -2.364
C -1.552 -1.300 -1.386 -1.444 1.640 0.931
H 2.769 1.554 -0.403 2.558 0.624 -1.326
H 0.761 0.721 -1.592 1.827 -0.237 3.250
H -0.350 0.510 1.179 0.188 -0.093 5.006
H -1.099 0.989 -0.014 -1.357 2.951 -1.783
H -0.110 -1.806 0.330 -2.094 2.017 -1.699
H -2.664 -2.493 0.118 0.285 -0.178 0.938
H -2.948 -0.560 0.164 -0.120 -2.027 0.010
H -1.766 -0.451 -1.984 -0.737 0.682 -0.426
H -1.350 -2.118 -1.963 0.746 -2.152 -0.874

**CC(C)(C)[C@H]1C[C@@H]1/C=C/F**

Energy above the relaxed shape: 0.554 eV

25
positions, forces
C -0.719 -0.559 1.938 -1.618 1.704 -0.313
C 0.470 -0.607 0.990 -1.413 -2.544 0.250
C 1.537 0.235 1.536 2.982 0.914 -0.330
C 0.893 -2.126 0.933 2.044 1.605 0.127
C 0.162 -0.181 -0.411 -1.765 0.416 -0.799
C -1.192 -0.389 -1.153 0.221 1.006 5.280
C -0.721 1.008 -0.716 0.149 -0.482 -1.627
C -0.326 1.987 -1.799 -0.354 -0.614 0.417
C -0.763 1.903 -3.056 0.932 0.547 0.799
F -0.289 2.760 -3.988 -0.361 -0.267 0.071
H -1.133 0.516 2.023 0.688 -1.563 0.122
H -0.449 -0.914 2.922 0.230 0.099 0.310
H -1.580 -1.174 1.627 0.415 0.112 -0.129
H 2.471 0.184 0.878 -1.105 -0.001 0.772
H 1.275 1.293 1.562 -0.217 -0.018 0.036
H 1.866 -0.051 2.540 -0.207 -0.081 -0.091
H 0.121 -2.721 0.514 -0.650 -0.516 -0.386
H 1.164 -2.495 1.939 -0.199 0.148 -0.404
H 1.824 -2.176 0.298 -0.929 -0.244 0.523
H 0.980 -0.309 -1.070 0.836 0.084 -0.562
H -1.185 -0.693 -2.109 0.214 -0.777 -3.208
H -1.988 -0.835 -0.527 0.488 0.382 -0.560
H -1.243 1.412 0.131 -0.133 0.206 0.129
H 0.366 2.774 -1.543 0.112 0.133 -0.006
H -1.444 1.169 -3.416 -0.360 -0.249 -0.421